## Enthalpies of homolysis, calculated (gas phase, 298.15 K, from a machine-learned potential, ±0.5 kcal/mol)

### O=C1CC(c2ccccc2)CO1

| bond | radicals formed | enthalpy of homolysis (kcal/mol) |
| --- | --- | --- |
| C-C | O=C1C[CH]CO1 + [c]1ccccc1 | 101.0 |
| C-H | O=C1[CH]C(c2ccccc2)CO1 + [H] | 95.5 |
| C-H | O=C1C[C](c2ccccc2)CO1 + [H] | 85.6 |
| C-H | O=C1CC(c2[c]cccc2)CO1 + [H] | 111.9 |
| C-H | O=C1CC(c2c[c]ccc2)CO1 + [H] | 112.8 |
| C-H | O=C1CC(c2cc[c]cc2)CO1 + [H] | 113.2 |
| C-H | O=C1CC(c2ccccc2)[CH]O1 + [H] | 97.0 |

### C=CC(C)NC=C[N+](=O)[O-]

| bond | radicals formed | enthalpy of homolysis (kcal/mol) |
| --- | --- | --- |
| C-C | [CH]=C + C[CH]NC=C[N+](=O)[O-] | 90.9 |
| C-C | C=C[CH]NC=C[N+](=O)[O-] + [CH3] | 68.8 |
| C-N | C=C[CH]C + [NH]C=C[N+](=O)[O-] | 66.7 |
| C-N | C=CC(C)[NH] + [CH]=C[N+](=O)[O-] | 111.8 |
| C-H | [CH]=CC(C)NC=C[N+](=O)[O-] + [H] | 111.6 |
| C-H | C=[C]C(C)NC=C[N+](=O)[O-] + [H] | 108.9 |
| C-H | C=C[C](C)NC=C[N+](=O)[O-] + [H] | 76.6 |
| C-H | [CH2]C(C=C)NC=C[N+](=O)[O-] + [H] | 103.1 |
| N-H | C=CC(C)[N]C=C[N+](=O)[O-] + [H] | 94.3 |
| C-H | C=CC(C)N[C]=C[N+](=O)[O-] + [H] | 109.7 |
| C-H | C=CC(C)NC=[C][N+](=O)[O-] + [H] | 119.4 |
| C-N | [CH]=CNC(C)C=C + O=[N+][O-] | 81.4 |